Bond dissociation enthalpy by substituent (computed, isolated molecules, 298.15 K, from a machine-learned potential, ±0.02 eV):

substituent: molecule, product, bond dissociation enthalpy (eV)
- vinyl: C=CC(C)CCC=O, C=C[CH]C + [CH2]CC=O, 3.212
- phenyl: CC(CCC=O)c1ccccc1, C[CH]c1ccccc1 + [CH2]CC=O, 3.344
- ethynyl: C#CC(C)CCC=O, C#C[CH]C + [CH2]CC=O, 3.396
- formyl: CC(C=O)CCC=O, C[CH]C=O + [CH2]CC=O, 3.435
- acetyl: CC(=O)C(C)CCC=O, C[CH]C(C)=O + [CH2]CC=O, 3.481
- dimethylamino: CC(CCC=O)N(C)C, C[CH]N(C)C + [CH2]CC=O, 3.523
- carboxy: CC(CCC=O)C(=O)O, C[CH]C(=O)O + [CH2]CC=O, 3.550
- methoxycarbonyl: COC(=O)C(C)CCC=O, C[CH]C(=O)OC + [CH2]CC=O, 3.558
- cyano: CC(C#N)CCC=O, C[CH]C#N + [CH2]CC=O, 3.566
- amino: CC(N)CCC=O, C[CH]N + [CH2]CC=O, 3.583
- methylthio: CSC(C)CCC=O, C[CH]SC + [CH2]CC=O, 3.586
- carbamoyl: CC(CCC=O)C(N)=O, C[CH]C(N)=O + [CH2]CC=O, 3.639
- mercapto: CC(S)CCC=O, C[CH]S + [CH2]CC=O, 3.646
- acetamido: CC(=O)NC(C)CCC=O, C[CH]NC(C)=O + [CH2]CC=O, 3.696
- tert-butyl: CC(CCC=O)C(C)(C)C, C[CH]C(C)(C)C + [CH2]CC=O, 3.711
- isopropyl: CC(C)C(C)CCC=O, C[CH]C(C)C + [CH2]CC=O, 3.729
- methoxy: COC(C)CCC=O, C[CH]OC + [CH2]CC=O, 3.737
- cyclopropyl: CC(CCC=O)C1CC1, C[CH]C1CC1 + [CH2]CC=O, 3.748
- ethyl: CCC(C)CCC=O, C[CH]CC + [CH2]CC=O, 3.761
- dimethylphosphoryl: CC(CCC=O)P(C)(C)=O, C[CH]P(C)(C)=O + [CH2]CC=O, 3.766
- hydroxy: CC(O)CCC=O, C[CH]O + [CH2]CC=O, 3.774
- methyl: CC(C)CCC=O, C[CH]C + [CH2]CC=O, 3.780
- nitro: CC(CCC=O)[N+](=O)[O-], C[CH][N+](=O)[O-] + [CH2]CC=O, 3.797
- hydroxymethyl: CC(CO)CCC=O, C[CH]CO + [CH2]CC=O, 3.814
- benzyl: CC(CCC=O)Cc1ccccc1, C[CH]Cc1ccccc1 + [CH2]CC=O, 3.820
- aminomethyl: CC(CN)CCC=O, C[CH]CN + [CH2]CC=O, 3.832
- H: CCCCC=O, [CH2]C + [CH2]CC=O, 3.836
- chloro: CC(Cl)CCC=O, C[CH]Cl + [CH2]CC=O, 3.855
- acetoxy: CC(=O)OC(C)CCC=O, C[CH]OC(C)=O + [CH2]CC=O, 3.881
- trifluoromethyl: CC(CCC=O)C(F)(F)F, C[CH]C(F)(F)F + [CH2]CC=O, 3.882
- bromo: CC(Br)CCC=O, C[CH]Br + [CH2]CC=O, 3.899
- methylsulfonyl: CC(CCC=O)S(C)(=O)=O, C[CH]S(C)(=O)=O + [CH2]CC=O, 3.916
- fluoro: CC(F)CCC=O, C[CH]F + [CH2]CC=O, 3.983

- dimethylamino: CN(C)C1C=COC1, CN(C)C1[C]=COC1 + [H], 5.096
- tert-butyl: CC(C)(C)C1C=COC1, CC(C)(C)C1[C]=COC1 + [H], 5.110
- trimethylsilyl: C[Si](C)(C)C1C=COC1, C[Si](C)(C)C1[C]=COC1 + [H], 5.115
- 2-hydroxyethyl: OCCC1C=COC1, OCCC1[C]=COC1 + [H], 5.125
- methyl: CC1C=COC1, CC1[C]=COC1 + [H], 5.129
- aminomethyl: NCC1C=COC1, NCC1[C]=COC1 + [H], 5.132
- methoxy: COC1C=COC1, COC1[C]=COC1 + [H], 5.133
- benzyl: C1=CC(Cc2ccccc2)CO1, [C]1=COCC1Cc1ccccc1 + [H], 5.133
- amino: NC1C=COC1, NC1[C]=COC1 + [H], 5.133
- methoxymethyl: COCC1C=COC1, COCC1[C]=COC1 + [H], 5.136
- allyl: C=CCC1C=COC1, C=CCC1[C]=COC1 + [H], 5.136
- H: C1=COCC1, [C]1=COCC1 + [H], 5.137
- silyl: [SiH3]C1C=COC1, [SiH3]C1[C]=COC1 + [H], 5.137
- isopropenyl: C=C(C)C1C=COC1, C=C(C)C1[C]=COC1 + [H], 5.140
- hydroxymethyl: OCC1C=COC1, OCC1[C]=COC1 + [H], 5.142
- carboxymethyl: O=C(O)CC1C=COC1, O=C(O)CC1[C]=COC1 + [H], 5.145
- 4-methoxyphenyl: COc1ccc(C2C=COC2)cc1, COc1ccc(C2[C]=COC2)cc1 + [H], 5.149
- acetyl: CC(=O)C1C=COC1, CC(=O)C1[C]=COC1 + [H], 5.149
- vinyl: C=CC1C=COC1, C=CC1[C]=COC1 + [H], 5.150
- 4-methylphenyl: Cc1ccc(C2C=COC2)cc1, Cc1ccc(C2[C]=COC2)cc1 + [H], 5.150
- phenyl: C1=CC(c2ccccc2)CO1, [C]1=COCC1c1ccccc1 + [H], 5.150
- 4-chlorophenyl: Clc1ccc(C2C=COC2)cc1, Clc1ccc(C2[C]=COC2)cc1 + [H], 5.153
- phenoxy: C1=CC(Oc2ccccc2)CO1, [C]1=COCC1Oc1ccccc1 + [H], 5.153
- 4-fluorophenyl: Fc1ccc(C2C=COC2)cc1, Fc1ccc(C2[C]=COC2)cc1 + [H], 5.155
- chloromethyl: ClCC1C=COC1, ClCC1[C]=COC1 + [H], 5.155
- 4-(trifluoromethyl)phenyl: FC(F)(F)c1ccc(C2C=COC2)cc1, FC(F)(F)c1ccc(C2[C]=COC2)cc1 + [H], 5.159
- 4-pyridyl: C1=CC(c2ccncc2)CO1, [C]1=COCC1c1ccncc1 + [H], 5.159
- cyanomethyl: N#CCC1C=COC1, N#CCC1[C]=COC1 + [H], 5.160
- 4-cyanophenyl: N#Cc1ccc(C2C=COC2)cc1, N#Cc1ccc(C2[C]=COC2)cc1 + [H], 5.162
- 2-furyl: C1=CC(c2ccco2)CO1, [C]1=COCC1c1ccco1 + [H], 5.163
- methylthio: CSC1C=COC1, CSC1[C]=COC1 + [H], 5.175
- mercapto: SC1C=COC1, SC1[C]=COC1 + [H], 5.183
- difluoromethyl: FC(F)C1C=COC1, FC(F)C1[C]=COC1 + [H], 5.190
- methoxycarbonyl: COC(=O)C1C=COC1, COC(=O)C1[C]=COC1 + [H], 5.190
- acetoxy: CC(=O)OC1C=COC1, CC(=O)OC1[C]=COC1 + [H], 5.196
- chloro: ClC1C=COC1, ClC1[C]=COC1 + [H], 5.207
- bromo: BrC1C=COC1, BrC1[C]=COC1 + [H], 5.207
- cyano: N#CC1C=COC1, N#CC1[C]=COC1 + [H], 5.211
- methylsulfonyl: CS(=O)(=O)C1C=COC1, CS(=O)(=O)C1[C]=COC1 + [H], 5.230
- nitro: O=[N+]([O-])C1C=COC1, O=[N+]([O-])C1[C]=COC1 + [H], 5.240